**Conformers, computed (isolated molecules, atoms numbered as in the SMILES, hydrogens last, ±0.4 kJ/mol)**

**NC[C@@H]1O[C@H](C(F)(F)F)[C@H](F)C[C@@H]1C(F)(F)F**

| conformer | shape | energy above the lowest (kJ/mol) |
| --- | --- | --- |
| 1 | H18-N1-C2-C3 66°; N1-C2-C3-O4 -66°; O4-C5-C6-F7 66°; C12-C13-C14-F15 42°; C2 on C3 equatorial; C6 on C5 equatorial; F11 on C10 axial; C14 on C13 axial | 0.00 |
| 2 | H18-N1-C2-C3 -94°; N1-C2-C3-O4 -176°; O4-C5-C6-F7 -176°; C12-C13-C14-F15 160°; C2 on C3 equatorial; C6 on C5 equatorial; F11 on C10 axial; C14 on C13 axial | 1.20 |
| 3 | H18-N1-C2-C3 56°; N1-C2-C3-O4 -62°; O4-C5-C6-F7 66°; C12-C13-C14-F15 -80°; C2 on C3 equatorial; C6 on C5 equatorial; F11 on C10 axial; C14 on C13 axial | 3.60 |
| 4 | H18-N1-C2-C3 55°; N1-C2-C3-O4 -174°; O4-C5-C6-F7 -175°; C12-C13-C14-F15 158°; C2 on C3 equatorial; C6 on C5 equatorial; F11 on C10 axial; C14 on C13 axial | 7.16 |

**CSc1cc(F)cc(-c2ccccc2)c1**

| conformer | shape | energy above the lowest (kJ/mol) |
| --- | --- | --- |
| 1 | C1-S2-C3-C4 1°; C7-C8-C9-C10 -141° | 0.00 |
| 2 | C1-S2-C3-C4 178°; C7-C8-C9-C10 40° | 0.44 |